## Bonds broken and formed (computed, gas phase, 298.15 K, bond dissociation enthalpies in kJ/mol, from a machine-learned potential, ±2 kJ/mol)

CCC(=O)NCC1CC1 + hydrogen sulfide, S → O=C(CS)NCC1CC1 + methane, C; broken C-C in CCC(=O)NCC1CC1 362, S-H in hydrogen sulfide, S 380; formed C-S in O=C(CS)NCC1CC1 301, C-H in methane, C 438; ΔH 742 - 739 = 3 kJ/mol

CCC(=O)NCCN + methane, C → ethylamine, CCN + CCC(=O)NC; broken C-C in CCC(=O)NCCN 325, C-H in methane, C 438; formed C-C in ethylamine, CCN 345, C-H in CCC(=O)NC 391; ΔH 763 - 736 = 27 kJ/mol

CCC(=O)NCN(C)C + hydrogen peroxide, OO → CN(C)CNO + propionic acid, CCC(=O)O; broken N-C in CCC(=O)NCN(C)C 403, O-O in hydrogen peroxide, OO 210; formed N-O in CN(C)CNO 260, C-O in propionic acid, CCC(=O)O 458; ΔH 613 - 718 = -105 kJ/mol